One bond to hydrogen stretched or pressed: calculated positions (nm) and forces (kJ/mol/nm, ±9); atoms in the order of the SMILES, hydrogens last

molecule	bond	relaxed length (nm)	length (nm)	force on H, away from its neighbour (kJ/mol/nm)	energy above the relaxed shape (kJ/mol)
C=CCCC(=C=O)C(C)C	C10–H22	0.1090	0.1307	-3797	50.6
C=C/C=C/[C@@H](O)OC=C	C1–H11	0.1079	0.1404	-4654	101.5
OC/C=C/S	C4–H10	0.1083	0.1191	-2635	15.7
CC#CC/N=C\c1ccc([N+](=O)[O-])cc1	C15–H25	0.1081	0.1297	-4024	53.1
CC(=O)[C@H]1C=C[C@@H](Cc2ccccc2)C=C1	C8–H24	0.1091	0.1310	-3705	49.7
C=C[C@@H](S/C=C/C#N)c1ccc(N)cc1	C6–H21	0.1081	0.0995	3766	15.0

## C=CCCC(=C=O)C(C)C

24
positions, forces
C -0.1725 -0.2443 -0.0220 16 13 27
C -0.2181 -0.1191 -0.0216 -8 -10 -32
C -0.1843 -0.0169 0.0821 10 -8 38
C -0.1237 0.1102 0.0214 29 19 17
C 0.0039 0.0833 -0.0552 -18 7 23
C 0.0093 0.1169 -0.1821 26 2 -85
O 0.0132 0.1478 -0.2947 -17 -9 66
C 0.1215 0.0140 0.0105 -95 -136 -204
C 0.1668 0.0897 0.1349 86 -9 -7
C 0.2379 -0.0047 -0.0861 -948 -1678 -2540
H -0.1066 -0.2799 0.0561 -2 -3 -4
H -0.1998 -0.3142 -0.0997 -8 -5 -12
H -0.2835 -0.0865 -0.1019 -1 0 2
H -0.2746 0.0116 0.1368 2 0 -6
H -0.1155 -0.0602 0.1550 -10 4 -7
H -0.1969 0.1567 -0.0448 -5 3 -10
H -0.1043 0.1821 0.1014 -9 -7 -5
H 0.0874 -0.0855 0.0413 2 10 4
H 0.0859 0.1014 0.2071 -4 -9 -18
H 0.2480 0.0362 0.1843 -11 8 1
H 0.2027 0.1890 0.1078 1 22 4
H 0.2018 -0.0722 -0.1921 1065 1965 3070
H 0.2767 0.0920 -0.1186 -52 -69 -175
H 0.3190 -0.0587 -0.0375 -47 -112 -148

## C=C/C=C/[C@@H](O)OC=C

19
positions, forces
C 0.1217 0.0969 0.3587 578 -598 3928
C 0.0656 0.0010 0.2842 22 -140 394
C 0.0412 0.0147 0.1416 33 93 -25
C -0.0161 -0.0811 0.0678 2 -13 53
C -0.0468 -0.0708 -0.0783 -2 -7 -15
O -0.1829 -0.0952 -0.1028 25 -10 -4
O -0.0064 0.0561 -0.1237 -10 -7 23
C 0.0020 0.0732 -0.2587 9 10 -24
C -0.0391 -0.0096 -0.3545 5 9 16
H 0.1522 0.1909 0.3147 78 57 265
H 0.1433 0.0796 0.4963 -711 583 -4562
H 0.0358 -0.0925 0.3304 -5 4 -23
H 0.0714 0.1072 0.0942 -2 1 -12
H -0.0467 -0.1746 0.1135 4 11 -13
H 0.0063 -0.1473 -0.1354 -4 4 2
H -0.2332 -0.0382 -0.0440 -15 15 7
H 0.0492 0.1679 -0.2808 -3 -2 -1
H -0.0217 0.0193 -0.4569 0 -2 -6
H -0.0910 -0.1019 -0.3348 -5 -6 1

## OC/C=C/S

11
positions, forces
O 0.0051 0.0612 -0.2166 3 0 1
C -0.0515 -0.0263 -0.1199 -10 20 -11
C 0.0278 -0.0287 0.0068 -141 47 25
C -0.0239 0.0089 0.1241 -2297 717 148
S 0.0562 0.0127 0.2797 -86 26 -1
H 0.0145 0.1475 -0.1756 -7 -7 1
H -0.0516 -0.1244 -0.1671 3 -18 -14
H -0.1553 0.0007 -0.0982 21 -3 5
H 0.1313 -0.0603 -0.0006 -9 6 26
H -0.1374 0.0442 0.1312 2511 -780 -165
H 0.1746 -0.0324 0.2370 11 -7 -16

## CC#CC/N=C\c1ccc([N+](=O)[O-])cc1

25
positions, forces
C 0.1719 0.2473 -0.3492 -33 8 4
C 0.1954 0.1461 -0.2467 1 16 -11
C 0.2166 0.0625 -0.1624 2 -25 22
C 0.2399 -0.0377 -0.0584 12 25 -14
N 0.2550 0.0255 0.0728 -29 -17 4
C 0.1564 0.0287 0.1533 68 38 -3
C 0.0173 -0.0203 0.1363 138 -20 180
C -0.0563 -0.0015 0.0190 -35 -19 16
C -0.1873 -0.0466 0.0103 -2 13 -24
C -0.2430 -0.1109 0.1196 57 20 0
N -0.3814 -0.1594 0.1105 -2 -1 21
O -0.4415 -0.1392 0.0061 0 -3 -5
O -0.4276 -0.2168 0.2079 -1 1 -2
C -0.1732 -0.1301 0.2380 66 -59 194
C -0.0430 -0.0831 0.2457 1822 -406 3043
H 0.2634 0.3018 -0.3710 20 7 -3
H 0.0968 0.3189 -0.3163 8 -10 0
H 0.1368 0.2012 -0.4413 0 -3 -4
H 0.3336 -0.0892 -0.0792 -5 -3 2
H 0.1597 -0.1120 -0.0604 -7 -11 1
H 0.1771 0.0720 0.2511 -20 -14 -12
H -0.0123 0.0505 -0.0650 8 -7 27
H -0.2462 -0.0323 -0.0789 2 -5 1
H -0.2210 -0.1799 0.3209 -6 1 -15
H 0.0239 -0.0981 0.3558 -2062 475 -3423

## CC(=O)[C@H]1C=C[C@@H](Cc2ccccc2)C=C1

32
positions, forces
C 0.1953 -0.0954 -0.0786 -6 -40 7
C 0.1289 -0.1705 -0.1904 29 -7 -23
O 0.1910 -0.2389 -0.2689 -11 13 23
C -0.0234 -0.1570 -0.2031 -21 -25 13
C -0.0922 -0.2083 -0.0798 -5 20 -10
C -0.1778 -0.1364 -0.0073 18 0 -22
C -0.2170 0.0048 -0.0386 -154 -97 190
C -0.1967 0.0985 0.0829 -1724 -1106 2324
C -0.0539 0.1108 0.1281 -98 -117 180
C 0.0302 0.2082 0.0741 -69 12 -12
C 0.1628 0.2184 0.1147 18 -16 1
C 0.2136 0.1311 0.2102 -33 0 -8
C 0.1306 0.0339 0.2651 54 3 1
C -0.0018 0.0241 0.2243 -21 -23 -13
C -0.1474 0.0561 -0.1609 58 37 10
C -0.0616 -0.0152 -0.2339 -7 25 4
H 0.3023 -0.1139 -0.0806 -7 7 3
H 0.1750 0.0113 -0.0880 -1 23 -2
H 0.1532 -0.1257 0.0174 8 4 -11
H -0.0490 -0.2208 -0.2882 4 8 3
H -0.0701 -0.3104 -0.0509 1 -9 0
H -0.2240 -0.1815 0.0798 -15 8 10
H -0.3250 0.0063 -0.0582 35 -1 1
H -0.2702 0.0537 0.1816 2063 1291 -2794
H -0.2352 0.1972 0.0564 -118 -51 141
H -0.0088 0.2770 0.0003 3 6 -2
H 0.2263 0.2948 0.0719 -2 7 -1
H 0.3166 0.1390 0.2419 14 5 7
H 0.1689 -0.0339 0.3401 0 -1 0
H -0.0660 -0.0514 0.2681 5 33 -12
H -0.1705 0.1577 -0.1909 -5 1 -7
H -0.0163 0.0292 -0.3218 -12 -6 0

## C=C[C@@H](S/C=C/C#N)c1ccc(N)cc1

27
positions, forces
C -0.2078 0.1831 -0.1387 24 2 51
C -0.1193 0.1465 -0.0460 -20 -5 -47
C -0.0206 0.0361 -0.0661 -18 17 -10
S 0.1514 0.1016 -0.0682 11 5 -9
C 0.1418 0.2138 -0.1999 -93 17 -25
C 0.2499 0.2683 -0.2583 -3376 866 -993
C 0.2354 0.3642 -0.3628 -50 24 -24
N 0.2251 0.4419 -0.4481 -1 5 -7
C -0.0252 -0.0683 0.0424 -2 -20 21
C -0.0558 -0.2005 0.0114 -4 16 -25
C -0.0628 -0.2977 0.1101 15 14 37
C -0.0384 -0.2647 0.2436 -14 10 -36
N -0.0512 -0.3603 0.3441 4 -23 5
C -0.0073 -0.1322 0.2751 7 9 38
C -0.0008 -0.0357 0.1758 4 8 -23
H -0.2783 0.2629 -0.1204 -2 0 -4
H -0.2127 0.1331 -0.2345 2 -9 -20
H -0.1156 0.1973 0.0496 0 7 18
H -0.0379 -0.0117 -0.1625 2 0 5
H 0.0421 0.2419 -0.2321 14 -13 19
H 0.3425 0.2445 -0.2309 3506 -904 1037
H -0.0747 -0.2282 -0.0916 3 -1 11
H -0.0873 -0.3997 0.0839 -6 -22 -5
H -0.0381 -0.4552 0.3134 -1 2 3
H 0.0017 -0.3408 0.4274 -1 3 3
H 0.0115 -0.1048 0.3782 -2 -7 -20
H 0.0247 0.0660 0.2027 -5 -1 3